Calculated isomers (gas phase, 298.15 K)

**C11H17N4P (±0.3 kcal/mol)**

isomer	ΔH relative to the lowest isomer listed (kcal/mol)
CP(C)[C@H]1CC[C@@H](C#Cc2ncn[nH]2)CN1	1.1
CP(C)[C@H]1CC[C@H](C#Cc2ncn[nH]2)CN1	0.0

**C10H17NO (±0.5 kcal/mol)**

isomer	ΔH relative to the lowest isomer listed (kcal/mol)
CN(CC1CC1)C(=O)CC1CC1	17.9
C=CCCN(C=O)CC1CCC1	11.2
CN(C)c1coc(C(C)(C)C)c1	0.0

**C9H8O2 (±0.2 kcal/mol)**

isomer	ΔH relative to the lowest isomer listed (kcal/mol)
C#C[C@H](O)/C=C\C(=O)C#CC	1.4
C#C[C@H](O)/C=C/C(=O)C#CC	0.0

**C19H21N3O (±0.3 kcal/mol)**

isomer	ΔH relative to the lowest isomer listed (kcal/mol)
O=C(C[C@H]1CCCc2ncccc21)[C@H]1CCc2ccnnc2C1	0.4
O=C(C[C@H]1CCCc2ncccc21)[C@@H]1CCc2ccnnc2C1	0.0

**C4H8N2O2S (±0.4 kcal/mol)**

isomer	ΔH relative to the lowest isomer listed (kcal/mol)
O=[N+]([O-])[C@H]1CCNCS1	86.1
O=[N+]([O-])[C@H]1NCCCS1	83.4
N[C@H]1O[C@@H](/C=N/O)CS1	62.4
NN[C@H]1SCO[C@@H]1C=O	62.0
CONC(=S)NC(C)=O	47.8
CC(=O)CNC(=S)NO	47.7
OCNC(=S)N[C@H]1CO1	42.8
CNC(=S)NOC(C)=O	41.9
O=CNC(=S)NCCO	10.5
CNC(=S)NCC(=O)O	2.1
CNC(=S)NC(=O)OC	0.0

**C14H15N5 (±0.8 kcal/mol)**

isomer	ΔH relative to the lowest isomer listed (kcal/mol)
c1ncc2cc3c(nc2c1/N=N/C1CCC1)NCC3	25.6
C=Cc1ncccc1/C=N/Cc1nccc(CN)n1	11.8
N#CN1CN[C@H](CNc2cccc3cccnc23)C1	0.0

**C21H34N2O (±0.3 kcal/mol)**

isomer	ΔH relative to the lowest isomer listed (kcal/mol)
O[C@H]([C@H]1CCC[C@@H]2CCCCC[C@H]21)[C@H]1CCCCCc2[nH]cnc21	4.0
O[C@H]([C@H]1CCC[C@@H]2CCCCC[C@H]21)[C@@H]1CCCCCc2[nH]cnc21	3.6
O[C@H]([C@H]1CCC[C@H]2CCCCC[C@@H]21)[C@H]1CCCCCc2[nH]cnc21	3.3
O[C@H]([C@H]1CCC[C@H]2CCCCC[C@H]21)[C@H]1CCCCCc2[nH]cnc21	0.0

**C5H8O3S (±0.19 kcal/mol)**

isomer	ΔH relative to the lowest isomer listed (kcal/mol)
C[S@](=O)/C=C/CC(=O)O	1.1
C[S@](=O)/C=C\CC(=O)O	0.0